Electron affinities of radicals (computed, gas phase, 298.15 K, ±3 kJ/mol):

| radical | anion | electron affinity (kJ/mol) |
| --- | --- | --- |
| O=C(OC12C[N]CCCC1CCS2)c1noc(OC(F)(F)F)n1 | O=C(OC12C[N-]CCCC1CCS2)c1noc(OC(F)(F)F)n1 | 134.3 |
| O=C(OC12CCCSC1CC2)[C]1CCCCC1 | O=C(OC12CCCSC1CC2)[C-]1CCCCC1 | 165.8 |
| O=C(OC12CCCCC1CCN2)C1=NN=C[N]1 | O=C(OC12CCCCC1CCN2)c1nnc[n-]1 | 384.9 |